Computed geometry (gas phase, Å, at the energy minimum)

31
C12H15BO3
C 1.585 -1.899 0.450
C -1.218 2.028 -1.934
O 1.225 -3.700 2.813
H -1.501 4.686 -1.901
C -2.026 4.122 -2.674
C -1.495 1.257 0.324
H 2.966 -1.387 2.121
H -0.213 0.685 -3.254
H 3.772 -2.304 0.764
H -2.230 3.139 -0.383
C -0.345 -0.116 -1.263
C 0.368 -1.799 1.315
H -1.409 -0.893 1.874
C -0.552 0.839 -2.240
C 2.947 -1.682 1.081
H -0.799 -3.416 4.017
H 1.561 -2.676 -0.307
O -1.361 2.907 -2.959
H 0.156 -1.036 -1.523
H 2.049 0.258 0.496
H 1.976 -3.606 2.222
C -1.698 2.237 -0.644
H -1.881 1.419 1.323
O -0.858 -2.761 3.319
C 2.394 -0.686 0.102
H 2.843 -0.635 -0.878
B 0.249 -2.787 2.522
H -3.055 3.944 -2.357
H -2.025 4.688 -3.599
C -0.625 -0.905 1.123
C -0.801 0.079 0.050

Structure: COc1ccc(/C=C(/B(O)O)C2CC2)cc1

31
C12H15BO3
C 0.591 0.241 1.196
C 4.190 1.351 1.002
H -1.852 1.263 1.611
O 3.077 -0.656 -1.350
C -3.049 0.197 0.196
H 4.638 2.108 1.627
H -1.912 -2.222 -1.874
C -5.376 -0.503 -1.175
H 0.199 -1.684 -0.711
C -0.700 -1.131 -0.472
H 0.482 0.483 2.251
H 3.140 -0.624 -2.308
C -0.655 -0.130 0.509
C 4.292 -0.082 1.425
H 4.227 1.556 -0.058
C -1.852 0.503 0.840
H 4.387 -0.821 0.647
H 4.801 -0.303 2.351
C 2.968 0.641 1.534
C -1.879 -1.448 -1.121
H -6.127 -0.931 -1.830
H -5.305 0.571 -1.356
C 1.823 0.303 0.650
C -3.060 -0.778 -0.797
O -4.164 -1.157 -1.492
B 2.068 0.142 -0.898
O 1.349 0.827 -1.835
H -5.658 -0.677 -0.135
H 2.680 0.912 2.542
H 0.629 1.329 -1.449
H -3.950 0.720 0.477

Structure: COc1ccc(/C=C(\B(O)O)C2CC2)cc1

30
C13H16O
C -0.336 2.756 -0.594
H -0.183 -4.258 1.354
H -1.369 5.121 0.126
H -0.163 -0.383 -1.846
O -0.070 4.010 -1.049
H -1.851 -3.664 1.281
C -1.085 -1.295 0.576
H -1.947 -1.404 1.228
H -0.048 5.983 -0.692
C -0.316 5.078 -0.157
H -1.029 3.246 1.390
C -0.101 1.718 -1.499
H 0.255 1.966 -2.488
H 0.742 -2.841 -1.533
H 2.049 -3.092 1.242
H 2.786 -3.569 -0.356
C 2.112 -2.916 0.178
H 2.544 -1.176 -1.145
H 1.810 -0.738 0.461
C -0.414 -2.418 0.267
C 1.967 -1.496 -0.291
H 0.297 4.992 0.742
C -0.920 -3.756 0.726
H -1.097 -4.407 -0.133
C 0.850 -2.469 -0.520
H -1.451 0.919 2.013
C -0.335 0.407 -1.130
C -0.807 0.084 0.150
C -1.064 1.137 1.026
C -0.826 2.465 0.674

Structure: COc1ccc(/C=C(/C)C2CC2)cc1